**Calculated conformers of COCN(CO)C(=O)O (isolated molecules, atoms numbered as in the SMILES, hydrogens last, ±0.004 eV)**

conformer	shape	relative energy (eV)
1	C1-O2-C3-N4 -70°; O2-C3-N4-C5 -74°; C3-N4-C5-O6 -99°; N4-C5-O6-H17 -70°; C3-N4-C7-O8 169°	0.000
2	C1-O2-C3-N4 66°; O2-C3-N4-C5 59°; C3-N4-C5-O6 -103°; N4-C5-O6-H17 -70°; C3-N4-C7-O8 169°; hydrogen bond O6-H···O8 2.24 Å	0.009
3	C1-O2-C3-N4 177°; O2-C3-N4-C5 -76°; C3-N4-C5-O6 -112°; N4-C5-O6-H17 -69°; C3-N4-C7-O8 178°	0.070
4	C1-O2-C3-N4 70°; O2-C3-N4-C5 -142°; C3-N4-C5-O6 -80°; N4-C5-O6-H17 -71°; C3-N4-C7-O8 152°; hydrogen bond O9-H···O2 1.87 Å	0.106
5	C1-O2-C3-N4 -178°; O2-C3-N4-C5 75°; C3-N4-C5-O6 97°; N4-C5-O6-H17 72°; C3-N4-C7-O8 5°	0.109

18
COCN(CO)C(=O)O conformer 1, 0.000 eV
C -2.301 0.180 -0.683
O -1.764 -0.879 0.089
C -0.704 -0.465 0.904
N 0.482 -0.131 0.145
C 1.275 -1.207 -0.421
O 2.401 -1.516 0.353
C 1.039 1.101 0.087
O 2.130 1.330 -0.395
O 0.261 2.070 0.618
H -1.560 0.581 -1.376
H -2.656 0.988 -0.039
H -3.133 -0.231 -1.245
H -0.983 0.399 1.505
H -0.478 -1.312 1.548
H 1.562 -0.923 -1.432
H 0.645 -2.090 -0.451
H 3.004 -0.773 0.257
H 0.779 2.878 0.535

18
COCN(CO)C(=O)O conformer 2, 0.009 eV
C 1.157 -1.749 -0.391
O -0.073 -1.554 -1.067
C -1.034 -0.915 -0.280
N -0.675 0.448 0.057
C -0.448 1.401 -1.019
O 0.908 1.656 -1.250
C -0.250 0.849 1.279
O 0.227 1.945 1.504
O -0.410 -0.082 2.244
H 1.002 -2.283 0.551
H 1.782 -2.345 -1.048
H 1.652 -0.797 -0.194
H -1.217 -1.453 0.649
H -1.937 -0.898 -0.884
H -0.979 2.322 -0.777
H -0.851 0.961 -1.926
H 1.214 2.163 -0.490
H -0.067 0.332 3.044

18
COCN(CO)C(=O)O conformer 3, 0.070 eV
C 2.476 -0.284 -1.394
O 1.579 -0.207 -0.307
C 0.268 0.058 -0.754
N -0.612 0.057 0.369
C -1.020 -1.201 0.969
O -2.377 -1.481 0.770
C -1.074 1.176 0.976
O -1.849 1.160 1.910
O -0.608 2.318 0.432
H 2.520 0.664 -1.939
H 3.456 -0.507 -0.985
H 2.188 -1.077 -2.091
H 0.220 1.024 -1.256
H -0.049 -0.727 -1.449
H -0.780 -1.171 2.030
H -0.449 -1.989 0.487
H -2.862 -0.836 1.296
H -1.027 3.023 0.937

18
COCN(CO)C(=O)O conformer 4, 0.106 eV
C 1.190 -2.071 -0.368
O 1.100 -1.277 0.808
C 0.935 0.095 0.530
N -0.375 0.376 -0.023
C -0.498 1.365 -1.073
O -0.495 2.686 -0.599
C -1.485 0.266 0.801
O -2.490 0.910 0.632
O -1.366 -0.619 1.798
H 2.047 -1.756 -0.967
H 0.281 -1.993 -0.965
H 1.331 -3.096 -0.044
H 1.092 0.599 1.482
H 1.676 0.439 -0.193
H -1.412 1.149 -1.621
H 0.362 1.263 -1.730
H -1.336 2.807 -0.145
H -0.556 -1.143 1.676